Enthalpies of isomers, computed (gas phase, 298.15 K)

**C14H21BrN2O (±0.3 kcal/mol)**

isomer: relative enthalpy (kcal/mol)
- CC[C@]1(N)CCCc2ccc(O)c(NC)c2[C@H]1Br: 5.7
- CC[C@]1(N)CCCc2ccc(O)c(NC)c2[C@@H]1Br: 0.0

**C8H13NO3S (±0.6 kcal/mol)**

- COC(=O)[C@H]1CCN(SC)C(=O)C1: 7.0
- COC(=O)N1CC[C@H](SC)CC1=O: 0.0

**C11H11NO3 (±0.2 kcal/mol)**

- NC(=O)[C@H]1COC(=O)[C@@H]1c1ccccc1: 0.0
- NC(=O)[C@H]1COC(=O)[C@H]1c1ccccc1: 2.2

**C7H9NO3 (±0.2 kcal/mol)**

- CC(=O)N/C=C/C(C=O)C=O: 2.5
- CC(=O)N/C=C\C(C=O)C=O: 0.0

**C3H6BNO2 (±0.3 kcal/mol)**

- N#CCCB(O)O: 0.0
- N=C/C=C\B(O)O: 15.1

**C11H13FN6O4S (±1 kcal/mol)**

- C[C@H]1C[C@@H](F)[C@@H](NC(=O)c2[nH]ncc2S(=O)(=O)c2nnno2)C1: 5.3
- N#C[C@H]1N[C@@]2(C(=O)Nc3nn[nH]c3S(=O)(=O)CCF)CCO[C@@H]12: 0.0
- NCC(CN)C(=O)c1ccc(S(=O)(=O)Nc2nnno2)cc1F: 2.7